Acidities (calculated, isolated molecules, 298.15 K, from a machine-learned potential, ±0.5 kcal/mol)

**COc1ccccc1NC(C)=O**

ion formed	atom	deprotonation enthalpy (kcal/mol)
COc1ccccc1[N-]C(C)=O	N	354.8
[CH2-]C(=O)Nc1ccccc1OC	C	369.9

**COc1ccccc1OC(C)=O**

ion formed	atom	deprotonation enthalpy (kcal/mol)
[CH2-]C(=O)Oc1ccccc1OC	C	363.1

**COc1ccccc1S**

ion formed	atom	deprotonation enthalpy (kcal/mol)
COc1ccccc1[S-]	S	341.3

**COc1ccccc1S(C)(=O)=O**

ion formed	atom	deprotonation enthalpy (kcal/mol)
[CH2-]S(=O)(=O)c1ccccc1OC	C	364.8